## Geometry (calculated, gas phase, Å, at the energy minimum)

23
C10H8F4O
C -1.669 -0.569 0.715
H 0.686 0.562 2.874
C 1.746 0.600 -2.139
C -0.995 -0.362 1.911
H 1.770 -1.531 -2.017
C 0.647 0.968 0.768
F 0.225 -0.948 -3.170
H 0.849 2.409 -1.534
C -1.182 -0.001 -0.457
C -0.027 0.776 -0.440
H -2.570 -1.165 0.697
H 1.551 1.562 0.786
F -2.772 -1.341 3.108
C 1.533 -0.769 -2.758
F -0.796 -2.111 3.469
C 0.167 0.404 1.940
C -1.483 -0.996 3.179
C 0.527 1.385 -1.707
H -1.701 -0.166 -1.391
H -0.228 1.363 -2.491
O 2.876 0.984 -1.954
H 2.193 -0.877 -3.616
F -1.345 -0.177 4.227
SMILES: O=C(CF)Cc1ccc(C(F)(F)F)cc1